**Enthalpies of isomers, computed (isolated molecules, 298.15 K)**

**C2H4NO4P (±0.4 kcal/mol)**

isomer: enthalpy above the lowest of these (kcal/mol)
- O=C(O)[P@H]C[N+](=O)[O-]: 137.4
- O=C(O)C[P@H][N+](=O)[O-]: 128.3
- N#CCOP(=O)(O)O: 0.0

**C14H17N (±0.2 kcal/mol)**

- Cc1ccc([C@@H]2C=C[C@H](CN)C=C2)cc1: 0.1
- Cc1ccc([C@@H]2C=C[C@@H](CN)C=C2)cc1: 0.0

**C6H9NO2 (±0.19 kcal/mol)**

- O=CC/C(=N/O)C1CC1: 0.7
- O=CC/C(=N\O)C1CC1: 0.0

**C4H4N2O (±0.3 kcal/mol)**

- N#C/C=N\CC=O: 28.3
- N#CCOCC#N: 25.2
- N#CC1=NCCO1: 18.1
- C=NC(=O)CC#N: 15.4
- CC(=O)/N=C/C#N: 14.5
- N#CC[C@H](O)C#N: 12.5
- N#C[C@H]1CNC1=O: 10.0
- N#CCCN=C=O: 0.0

**C5H7O4P (±0.2 kcal/mol)**

- C#CC/C=C/OP(=O)(O)O: 1.4
- C#CC/C=C\OP(=O)(O)O: 0.0

**C13H12N4O (±0.3 kcal/mol)**

- Cc1ccc(/N=C\c2cccc(C(N)=O)c2)nn1: 4.8
- Cc1ccc(/N=C/c2cccc(C(N)=O)c2)nn1: 0.0

**C13H10N2O2 (±0.7 kcal/mol)**

- C#CCCC(=O)O/N=C/c1ccc(C#N)cc1: 67.5
- c1ccc(OCc2ccc3nonc3c2)cc1: 58.1
- CC(=O)Cc1cc(-c2ccc(C#N)cc2)no1: 24.6
- C=C/C=C(\C(N)=O)C(=O)c1ccc(C#N)cc1: 5.4
- N#CCCC(=O)/C=C(\O)c1ccc(C#N)cc1: 0.0

**C10H12ClN5O2S (±0.3 kcal/mol)**

- N#C[C@H]1N[C@H](Cl)CCN1C(=O)Nc1csc(CO)n1: 1.3
- N#C[C@H]1N[C@@H](Cl)CCN1C(=O)Nc1csc(CO)n1: 0.0